Deprotonation enthalpies, calculated (gas phase, 298.15 K, ±3 kJ/mol)

C#Cc1cccc(NC(=O)CN(C)C)c1

{"ion_formed": "C#Cc1cccc([N-]C(=O)CN(C)C)c1", "atom": "N", "deprotonation_enthalpy_kj_per_mol": 1452.0}
{"ion_formed": "C#Cc1cccc(NC(=O)[CH-]N(C)C)c1", "atom": "C", "deprotonation_enthalpy_kj_per_mol": 1524.5}
{"ion_formed": "[C-]#Cc1cccc(NC(=O)CN(C)C)c1", "atom": "C", "deprotonation_enthalpy_kj_per_mol": 1545.1}

C#Cc1cccc(NC(=O)CN)c1

{"ion_formed": "C#Cc1cccc([N-]C(=O)CN)c1", "atom": "N", "deprotonation_enthalpy_kj_per_mol": 1438.0}
{"ion_formed": "C#Cc1cccc(NC(=O)[CH-]N)c1", "atom": "C", "deprotonation_enthalpy_kj_per_mol": 1532.1}
{"ion_formed": "[C-]#Cc1cccc(NC(=O)CN)c1", "atom": "C", "deprotonation_enthalpy_kj_per_mol": 1547.4}

C#Cc1cccc(NC(=O)CO)c1

{"ion_formed": "C#Cc1cccc([N-]C(=O)CO)c1", "atom": "N", "deprotonation_enthalpy_kj_per_mol": 1406.0}
{"ion_formed": "C#Cc1cccc(NC(=O)[CH-]O)c1", "atom": "C", "deprotonation_enthalpy_kj_per_mol": 1516.8}
{"ion_formed": "[C-]#Cc1cccc(NC(=O)CO)c1", "atom": "C", "deprotonation_enthalpy_kj_per_mol": 1528.1}

C#Cc1cccc(NC(=O)COC)c1

{"ion_formed": "C#Cc1cccc([N-]C(=O)COC)c1", "atom": "N", "deprotonation_enthalpy_kj_per_mol": 1442.2}
{"ion_formed": "C#Cc1cccc(NC(=O)[CH-]OC)c1", "atom": "C", "deprotonation_enthalpy_kj_per_mol": 1529.4}
{"ion_formed": "[C-]#Cc1cccc(NC(=O)COC)c1", "atom": "C", "deprotonation_enthalpy_kj_per_mol": 1542.3}

C#Cc1cccc(NC(=O)CS(C)(=O)=O)c1

{"ion_formed": "C#Cc1cccc([N-]C(=O)CS(C)(=O)=O)c1", "atom": "N", "deprotonation_enthalpy_kj_per_mol": 1397.1}
{"ion_formed": "C#Cc1cccc(NC(=O)[CH-]S(C)(=O)=O)c1", "atom": "C", "deprotonation_enthalpy_kj_per_mol": 1402.5}
{"ion_formed": "C#Cc1cccc(NC(=O)CS([CH2-])(=O)=O)c1", "atom": "C", "deprotonation_enthalpy_kj_per_mol": 1471.3}
{"ion_formed": "[C-]#Cc1cccc(NC(=O)CS(C)(=O)=O)c1", "atom": "C", "deprotonation_enthalpy_kj_per_mol": 1531.8}

C#Cc1cccc(NC(=O)CS)c1

{"ion_formed": "C#Cc1cccc(NC(=O)C[S-])c1", "atom": "S", "deprotonation_enthalpy_kj_per_mol": 1392.1}
{"ion_formed": "C#Cc1cccc([N-]C(=O)CS)c1", "atom": "N", "deprotonation_enthalpy_kj_per_mol": 1417.4}
{"ion_formed": "C#Cc1cccc(NC(=O)[CH-]S)c1", "atom": "C", "deprotonation_enthalpy_kj_per_mol": 1470.5}
{"ion_formed": "[C-]#Cc1cccc(NC(=O)CS)c1", "atom": "C", "deprotonation_enthalpy_kj_per_mol": 1538.1}

C#Cc1cccc(NC(=O)CSC)c1

{"ion_formed": "C#Cc1cccc([N-]C(=O)CSC)c1", "atom": "N", "deprotonation_enthalpy_kj_per_mol": 1434.6}
{"ion_formed": "C#Cc1cccc(NC(=O)[CH-]SC)c1", "atom": "C", "deprotonation_enthalpy_kj_per_mol": 1473.1}
{"ion_formed": "[C-]#Cc1cccc(NC(=O)CSC)c1", "atom": "C", "deprotonation_enthalpy_kj_per_mol": 1539.0}

C#Cc1cccc(NC(=O)Cc2ccccc2)c1

{"ion_formed": "C#Cc1cccc([N-]C(=O)Cc2ccccc2)c1", "atom": "N", "deprotonation_enthalpy_kj_per_mol": 1434.9}
{"ion_formed": "C#Cc1cccc(NC(=O)[CH-]c2ccccc2)c1", "atom": "C", "deprotonation_enthalpy_kj_per_mol": 1471.7}
{"ion_formed": "[C-]#Cc1cccc(NC(=O)Cc2ccccc2)c1", "atom": "C", "deprotonation_enthalpy_kj_per_mol": 1532.1}

C=CCC(=O)Nc1cccc(-c2ccccc2)c1

{"ion_formed": "C=CCC(=O)[N-]c1cccc(-c2ccccc2)c1", "atom": "N", "deprotonation_enthalpy_kj_per_mol": 1441.3}
{"ion_formed": "C=C[CH-]C(=O)Nc1cccc(-c2ccccc2)c1", "atom": "C", "deprotonation_enthalpy_kj_per_mol": 1468.4}

C=CCC(=O)Nc1cccc(C(C)(C)C)c1

{"ion_formed": "C=CCC(=O)[N-]c1cccc(C(C)(C)C)c1", "atom": "N", "deprotonation_enthalpy_kj_per_mol": 1450.3}
{"ion_formed": "C=C[CH-]C(=O)Nc1cccc(C(C)(C)C)c1", "atom": "C", "deprotonation_enthalpy_kj_per_mol": 1475.6}

C=CCC(=O)Nc1cccc(C(C)=O)c1

{"ion_formed": "C=CCC(=O)[N-]c1cccc(C(C)=O)c1", "atom": "N", "deprotonation_enthalpy_kj_per_mol": 1425.7}
{"ion_formed": "C=C[CH-]C(=O)Nc1cccc(C(C)=O)c1", "atom": "C", "deprotonation_enthalpy_kj_per_mol": 1466.9}
{"ion_formed": "C=CCC(=O)Nc1cccc(C([CH2-])=O)c1", "atom": "C", "deprotonation_enthalpy_kj_per_mol": 1503.8}

C=CCC(=O)Nc1cccc(C(C)C)c1

{"ion_formed": "C=CCC(=O)[N-]c1cccc(C(C)C)c1", "atom": "N", "deprotonation_enthalpy_kj_per_mol": 1449.6}
{"ion_formed": "C=C[CH-]C(=O)Nc1cccc(C(C)C)c1", "atom": "C", "deprotonation_enthalpy_kj_per_mol": 1476.5}